Calculated positions (Å) and forces (meV/Å, ±9), a distorted molecule. Atoms in the order of the SMILES, hydrogens last

## [O-]/[O+]=C\F

Energy above the relaxed shape: 124 meV

5
positions, forces
O -1.413 0.486 -0.923 -161 282 -529
O -0.863 -0.266 0.056 858 -195 825
C 0.376 -0.134 0.273 -1956 -2529 2140
F 1.092 0.586 -0.421 1825 2196 -1996
H 0.856 -0.708 1.077 -567 246 -441

Bond to hydrogen, length, relaxed length, force on H away from its neighbour:
C3–H5 1.098 1.077 -699